Conformers of C=C(F)/C=C/C#N (computed, isolated molecules, atoms numbered as in the SMILES, hydrogens last, ±0.4 kJ/mol):

| conformer | shape | energy above the lowest (kJ/mol) |
| --- | --- | --- |
| 1 | C1-C2-C4-C5 -180° | 0.0 |
| 2 | C1-C2-C4-C5 28° | 14.5 |